Isomers (calculated, isolated molecules, 298.15 K)

**C16H12N2 (±3 kJ/mol)**

| isomer | ΔH relative to the lowest isomer listed (kJ/mol) |
| --- | --- |
| C#Cc1cncc(C#Cc2ccc(CN)cc2)c1 | 353 |
| c1cc(-c2ccc(-c3ccncc3)cc2)ccn1 | 31 |
| c1ccc(-c2cnc(-c3ccccc3)nc2)cc1 | 10 |
| c1ccc(-c2ccc(-c3ccccc3)nn2)cc1 | 104 |
| C(=C\c1ccc2nnccc2c1)/c1ccccc1 | 144 |
| c1ccc(-c2cnc(-c3ccccc3)cn2)cc1 | 28 |
| C(=C\c1cccc2ccccc12)/c1ccnnc1 | 151 |
| c1ccc(-c2ccnc(-c3ccccc3)n2)cc1 | 0 |

**C6H7F5 (±2 kJ/mol)**

| isomer | ΔH relative to the lowest isomer listed (kJ/mol) |
| --- | --- |
| FC(F)C1(C(F)(F)F)CCC1 | 4 |
| FC(F)[C@H]1C[C@@H]1CC(F)(F)F | 0 |

**C6H13NS2 (±0.8 kJ/mol)**

| isomer | ΔH relative to the lowest isomer listed (kJ/mol) |
| --- | --- |
| CS[C@H]1CCC[C@H](S)N1 | 0 |
| CS[C@H]1CCC[C@@H](S)N1 | 11 |